Tautomers, calculated (isolated molecules, 298.15 K, ±0.3 kcal/mol)

{"tautomer_a": "CSC1CCC1=O", "tautomer_b": "CSC1=C(O)CC1", "delta_h_a_to_b_kcal_per_mol": 11.2, "delta_g_a_to_b_kcal_per_mol": 11.0, "b_at_equilibrium": "<1"}
{"tautomer_a": "CSC1CCC1=O", "tautomer_b": "CSC1CC=C1O", "delta_h_a_to_b_kcal_per_mol": 13.7, "delta_g_a_to_b_kcal_per_mol": 13.9, "b_at_equilibrium": "<1"}